# Electron affinities of radicals, calculated (isolated molecules, 298.15 K, from a machine-learned potential, ±2 kJ/mol)

radical,anion,electron affinity (kJ/mol)
CCc1nc(C[O])co1,CCc1nc(C[O-])co1,202